# Calculated isomers (isolated molecules, 298.15 K)

## C6H14N2O2 (±0.2 kcal/mol)

| isomer | enthalpy above the lowest of these (kcal/mol) |
| --- | --- |
| CNC[C@H]1C[C@@H](O)OCN1 | 1.7 |
| CNC[C@H]1C[C@H](O)OCN1 | 0.0 |

## C4H6F2N6O2 (±0.2 kcal/mol)

| isomer | enthalpy above the lowest of these (kcal/mol) |
| --- | --- |
| NCO/N=C(/OC(F)F)c1nnn[nH]1 | 0.0 |
| NCO/N=C(\OC(F)F)c1nnn[nH]1 | 1.0 |

## C5H11NO2S (±0.4 kcal/mol)

| isomer | enthalpy above the lowest of these (kcal/mol) |
| --- | --- |
| C=CS(=O)(=O)CCCN | 27.4 |
| CO/C(CCO)=N/CS | 20.5 |
| CSCCCC[N+](=O)[O-] | 61.9 |
| C[S@](=O)CCCC(N)=O | 0.0 |
| O=[N+]([O-])CCCCCS | 60.9 |
| CC/N=C/CS(C)(=O)=O | 19.6 |

## C13H15NS (±0.2 kcal/mol)

| isomer | enthalpy above the lowest of these (kcal/mol) |
| --- | --- |
| C=C/C=C/S[C@H](C=C)c1ccc(N)cc1 | 0.0 |
| C=C/C=C\S[C@H](C=C)c1ccc(N)cc1 | 0.1 |

## C9H5F3O3 (±0.7 kcal/mol)

| isomer | enthalpy above the lowest of these (kcal/mol) |
| --- | --- |
| FC(F)(F)Oc1ccc(-c2ccco2)o1 | 41.6 |
| O=Cc1cc(C(F)(F)F)ccc1C(=O)O | 0.0 |
| O=C(O)C(=O)c1ccc(C(F)(F)F)cc1 | 0.0 |
| O=C(OC(F)(F)F)C(=O)c1ccccc1 | 10.5 |

## C13H23NS2 (±0.3 kcal/mol)

| isomer | enthalpy above the lowest of these (kcal/mol) |
| --- | --- |
| C1CC[C@H]2S[C@H]3NCCC[C@@H]3CC[C@@H]2SC1 | 0.2 |
| C1CC[C@H]2S[C@@H]3NCCC[C@H]3CC[C@H]2SC1 | 2.8 |
| C1CC[C@H]2S[C@H]3NCCC[C@@H]3CC[C@H]2SC1 | 0.0 |
| C1CC[C@H]2S[C@H]3NCCC[C@H]3CC[C@H]2SC1 | 1.4 |